# Electron affinities of radicals (computed, isolated molecules, 298.15 K, ±1.8 kJ/mol)

radical: anion, electron affinity (kJ/mol)
- [CH2]S(=O)CN=CO: [CH2-]S(=O)CN=CO, 229.5
- CS(=O)[CH]N=CO: CS(=O)[CH-]N=CO, 166.3
- CS(=O)CN=C[O]: CS(=O)CN=C[O-], 323.9
- CSC=NC[CH]C#N: CSC=NC[CH-]C#N, 162.0
- CSC=NC[S]: CSC=NC[S-], 229.1
- CSCN=CC([NH])=O: CSCN=CC([NH-])=O, 321.5
- [CH2]S(=O)(=O)C=NCSC: [CH2-]S(=O)(=O)C=NCSC, 264.5